Tautomeric equilibria, computed (gas phase, 298.15 K, ±0.4 kcal/mol)

tautomer A: tautomer B | ΔH (A to B) (kcal/mol) | ΔG (A to B) (kcal/mol)
NCc1nc(O)cs1: NCC1=NC(=O)CS1 | -1.9 | -2.3
O=C1CCCN1CO: OCN1CCC=C1O | 27.8 | 28.5